Conformers (calculated, gas phase, atoms numbered as in the SMILES, hydrogens last, from a machine-learned potential, ±0.1 kcal/mol)

**C[C@@H](Cl)O[C@@H](Cc1ccc2ncnc(CN)c2c1)[C@H]1CCNC1**

conformer: shape | relative energy (kcal/mol)
1: C1-C2-O4-C5 166°; C2-O4-C5-C6 109°; O4-C5-C6-C7 61°; C5-C6-C7-C8 -82°; N13-C14-C15-N16 -114° | 0.00
2: C1-C2-O4-C5 172°; C2-O4-C5-C6 150°; O4-C5-C6-C7 -61°; C5-C6-C7-C8 88°; N13-C14-C15-N16 -114° | 0.11
3: C1-C2-O4-C5 171°; C2-O4-C5-C6 139°; O4-C5-C6-C7 -62°; C5-C6-C7-C8 90°; N13-C14-C15-N16 100° | 1.00
4: C1-C2-O4-C5 168°; C2-O4-C5-C6 143°; O4-C5-C6-C7 -174°; C5-C6-C7-C8 69°; N13-C14-C15-N16 99° | 1.58
5: C1-C2-O4-C5 162°; C2-O4-C5-C6 99°; O4-C5-C6-C7 58°; C5-C6-C7-C8 103°; N13-C14-C15-N16 106° | 1.76

**C[C@@H](Cl)O[C@H](Cc1ccc2ncnc(CN)c2c1)[C@H]1CCNC1**

1: C1-C2-O4-C5 166°; C2-O4-C5-C6 -97°; O4-C5-C6-C7 61°; C5-C6-C7-C8 77°; N13-C14-C15-N16 0° | 0.00
2: C1-C2-O4-C5 165°; C2-O4-C5-C6 -98°; O4-C5-C6-C7 61°; C5-C6-C7-C8 78°; N13-C14-C15-N16 17° | 0.78
3: C1-C2-O4-C5 165°; C2-O4-C5-C6 -98°; O4-C5-C6-C7 60°; C5-C6-C7-C8 77°; N13-C14-C15-N16 114° | 0.82
4: C1-C2-O4-C5 170°; C2-O4-C5-C6 -113°; O4-C5-C6-C7 64°; C5-C6-C7-C8 -87°; N13-C14-C15-N16 -99° | 1.15
5: C1-C2-O4-C5 170°; C2-O4-C5-C6 -82°; O4-C5-C6-C7 165°; C5-C6-C7-C8 113°; N13-C14-C15-N16 99° | 3.16

**CCO[C@@H]1CCN[C@@H]2NCCC[C@@H]21**

1: C1-C2-O3-C4 174°; C2-O3-C4-C5 -170°; O3 on C4 equatorial; N9 on C8 equatorial; C12 on C13 axial; N7 on C8 axial; C4 on C13 equatorial | 0.00
2: C1-C2-O3-C4 -175°; C2-O3-C4-C5 -72°; O3 on C4 equatorial; N9 on C8 equatorial; C12 on C13 axial; N7 on C8 axial; C4 on C13 equatorial | 0.37
3: C1-C2-O3-C4 84°; C2-O3-C4-C5 -157°; O3 on C4 equatorial; N9 on C8 equatorial; C12 on C13 axial; N7 on C8 axial; C4 on C13 equatorial | 1.57
4: C1-C2-O3-C4 175°; C2-O3-C4-C5 -169° | 4.99
5: C1-C2-O3-C4 -174°; C2-O3-C4-C5 -72° | 5.51

**CCO[C@@H]1CCN[C@H]2NCCC[C@H]21**

1: C1-C2-O3-C4 -179°; C2-O3-C4-C5 -80°; O3 on C4 axial; N9 on C8 equatorial; C12 on C13 axial; N7 on C8 axial; C4 on C13 equatorial | 0.00
2: C1-C2-O3-C4 -178°; C2-O3-C4-C5 -154°; O3 on C4 axial; N9 on C8 equatorial; C12 on C13 axial; N7 on C8 axial; C4 on C13 equatorial | 0.16
3: C1-C2-O3-C4 -84°; C2-O3-C4-C5 -86°; O3 on C4 axial; N9 on C8 equatorial; C12 on C13 axial; N7 on C8 axial; C4 on C13 equatorial | 1.12
4: C1-C2-O3-C4 85°; C2-O3-C4-C5 -151°; O3 on C4 axial; N9 on C8 equatorial; C12 on C13 axial; N7 on C8 axial; C4 on C13 equatorial | 1.14
5: C1-C2-O3-C4 -176°; C2-O3-C4-C5 -77° | 1.49

**C[S@@](=O)[C@@H]1CC[C@@H]1[Si](C)(C)C**

1: C1-S2-C4-C5 -67°; C6-C7-Si8-C9 77° | 0.00
2: C1-S2-C4-C5 -175°; C6-C7-Si8-C9 70° | 1.87
3: C1-S2-C4-C5 -77°; C6-C7-Si8-C9 -43° | 1.98
4: C1-S2-C4-C5 43°; C6-C7-Si8-C9 62° | 4.38

**C[S@@](=O)[C@@H]1CC[C@H]1[Si](C)(C)C**

1: C1-S2-C4-C5 -65°; C6-C7-Si8-C9 175° | 0.00
2: C1-S2-C4-C5 177°; C6-C7-Si8-C9 -69° | 0.54
3: C1-S2-C4-C5 51°; C6-C7-Si8-C9 50° | 1.91
4: C1-S2-C4-C5 66°; C6-C7-Si8-C9 69° | 2.15